Enthalpies of isomers (computed, isolated molecules, 298.15 K)

C9H19NS (±0.02 eV):

{"isomer": "CC(C)(C)[C@H]1CCC[C@@H](S)N1", "delta_h_relative_to_the_lowest_isomer_listed_ev": 0.000}
{"isomer": "CS[C@H]1CC[C@H](CN)C[C@@H]1C", "delta_h_relative_to_the_lowest_isomer_listed_ev": 0.048}
{"isomer": "CS[C@H]1CCC[C@@H](C(C)C)N1", "delta_h_relative_to_the_lowest_isomer_listed_ev": 0.152}
{"isomer": "CC(C)(C)N1CCC(S)CC1", "delta_h_relative_to_the_lowest_isomer_listed_ev": 0.327}
{"isomer": "C[C@H]1CC[C@H](S)[C@@H](N(C)C)C1", "delta_h_relative_to_the_lowest_isomer_listed_ev": 0.374}
{"isomer": "CSC1CCN(C(C)C)CC1", "delta_h_relative_to_the_lowest_isomer_listed_ev": 0.449}
{"isomer": "CC(C)(C)C1CCN(S)CC1", "delta_h_relative_to_the_lowest_isomer_listed_ev": 0.495}
{"isomer": "CSN1CCC(C(C)C)CC1", "delta_h_relative_to_the_lowest_isomer_listed_ev": 0.576}
{"isomer": "CS[C@H]1CCCC[C@@H]1N(C)C", "delta_h_relative_to_the_lowest_isomer_listed_ev": 0.638}
{"isomer": "CSN1CC[C@H](C(C)(C)C)C1", "delta_h_relative_to_the_lowest_isomer_listed_ev": 0.709}
{"isomer": "CS/C=C/N(C)CC(C)(C)C", "delta_h_relative_to_the_lowest_isomer_listed_ev": 1.011}
{"isomer": "C=CC[C@H](CCSC)N(C)C", "delta_h_relative_to_the_lowest_isomer_listed_ev": 1.516}

C7H15FO2 (±0.009 eV):

{"isomer": "CC(C)[C@H](O)[C@@H](O)CCF", "delta_h_relative_to_the_lowest_isomer_listed_ev": 0.000}
{"isomer": "CC(C)[C@H](O)[C@H](O)CCF", "delta_h_relative_to_the_lowest_isomer_listed_ev": 0.038}

C13H18N5O3PS (±0.014 eV):

{"isomer": "CP(C)[C@]1(N)O[C@H]2O[C@@H](CSc3cncnn3)C[C@@H](C#N)[C@H]2O1", "delta_h_relative_to_the_lowest_isomer_listed_ev": 0.000}
{"isomer": "CP(C)[C@]1(N)O[C@H]2O[C@@H](CSc3cncnn3)C[C@H](C#N)[C@@H]2O1", "delta_h_relative_to_the_lowest_isomer_listed_ev": 0.338}
{"isomer": "CP(C)[C@]1(N)O[C@H]2O[C@@H](CSc3cncnn3)C[C@@H](C#N)[C@@H]2O1", "delta_h_relative_to_the_lowest_isomer_listed_ev": 0.349}
{"isomer": "CP(C)[C@]1(N)O[C@H]2O[C@H](CSc3cncnn3)C[C@H](C#N)[C@@H]2O1", "delta_h_relative_to_the_lowest_isomer_listed_ev": 0.459}

C12H19NO2S3 (±0.012 eV):

{"isomer": "CS[C@]1(C=O)SCN[C@@]2(C=O)CCSCCC[C@@H]12", "delta_h_relative_to_the_lowest_isomer_listed_ev": 0.000}
{"isomer": "CS[C@]1(C=O)SCN[C@]2(C=O)CCSCCC[C@H]12", "delta_h_relative_to_the_lowest_isomer_listed_ev": 0.060}
{"isomer": "CS[C@]1(C=O)SCN[C@]2(C=O)CCSCCC[C@@H]12", "delta_h_relative_to_the_lowest_isomer_listed_ev": 0.099}
{"isomer": "CS[C@]1(C=O)SCN[C@@]2(C=O)CCSCCC[C@H]12", "delta_h_relative_to_the_lowest_isomer_listed_ev": 0.134}

C12H6F3N3O (±0.04 eV):

{"isomer": "FC(F)(F)Oc1ncnc2c1ccc1ncccc12", "delta_h_relative_to_the_lowest_isomer_listed_ev": 0.000}
{"isomer": "FC(F)(F)Oc1ccccc1C#Cc1cnnnc1", "delta_h_relative_to_the_lowest_isomer_listed_ev": 4.224}

C9H13NOSi (±0.01 eV):

{"isomer": "COc1ccc(C/N=C/[SiH3])cc1", "delta_h_relative_to_the_lowest_isomer_listed_ev": 0.000}
{"isomer": "COc1ccc(C/N=C\\[SiH3])cc1", "delta_h_relative_to_the_lowest_isomer_listed_ev": 0.095}